Acidities (calculated, isolated molecules, 298.15 K, machine-learned potential, ±0.5 kcal/mol):

**C#Cc1nc(O)cs1**

ion formed	atom	deprotonation enthalpy (kcal/mol)
C#Cc1nc([O-])cs1	O	342.6
[C-]#Cc1nc(O)cs1	C	360.5

**C#Cc1nc(OC(C)=O)cs1**

ion formed	atom	deprotonation enthalpy (kcal/mol)
C#Cc1nc(OC([CH2-])=O)cs1	C	357.2
[C-]#Cc1nc(OC(C)=O)cs1	C	358.1

**C#Cc1nc(OC)cs1**

ion formed	atom	deprotonation enthalpy (kcal/mol)
[C-]#Cc1nc(OC)cs1	C	361.8

**C#Cc1nc(S(C)(=O)=O)cs1**

ion formed	atom	deprotonation enthalpy (kcal/mol)
[C-]#Cc1nc(S(C)(=O)=O)cs1	C	352.3
C#Cc1nc(S([CH2-])(=O)=O)cs1	C	359.3

**C#Cc1nc(S)cs1**

ion formed	atom	deprotonation enthalpy (kcal/mol)
C#Cc1nc([S-])cs1	S	335.2
[C-]#Cc1nc(S)cs1	C	359.2

**C#Cc1nc([N+](=O)[O-])cs1**

ion formed	atom	deprotonation enthalpy (kcal/mol)
[C-]#Cc1nc([N+](=O)[O-])cs1	C	351.2

**C#Cc1nccs1**

ion formed	atom	deprotonation enthalpy (kcal/mol)
[C-]#Cc1nccs1	C	362.8